# Computed electron affinities of radicals (gas phase, 298.15 K, machine-learned potential, ±0.03 eV)

radical: anion | electron affinity (eV)
[CH2]C(=O)NCC=Cc1cccc(C(C)=O)c1: [CH2-]C(=O)NCC=Cc1cccc(C(C)=O)c1 | 2.026
CC(=O)[N]CC=Cc1cccc(C(C)=O)c1: CC(=O)[N-]CC=Cc1cccc(C(C)=O)c1 | 3.212
[CH2]C(=O)c1cccc(C=CCNC(C)=O)c1: [CH2-]C(=O)c1cccc(C=CCNC(C)=O)c1 | 2.258